**Bond dissociation enthalpies of CCc1cc(OC)ncn1 (computed, gas phase, 298.15 K, ±2 kJ/mol)**

| bond | radicals formed | bond dissociation enthalpy (kJ/mol) |
| --- | --- | --- |
| C-H | CCc1[c]c(OC)ncn1 + hydrogen atom ([H]) | 483 |
| C-H | CCc1cc(OC)n[c]n1 + hydrogen atom ([H]) | 453 |
| C-O | CCc1c[c]ncn1 + methoxy radical (C[O]) | 443 |
| C-H | [CH2]Cc1cc(OC)ncn1 + hydrogen atom ([H]) | 427 |
| C-C | ethyl radical ([CH2]C) + COc1c[c]ncn1 | 421 |
| C-H | [CH2]Oc1cc(CC)ncn1 + hydrogen atom ([H]) | 414 |
| C-H | C[CH]c1cc(OC)ncn1 + hydrogen atom ([H]) | 371 |
| C-O | CCc1cc([O])ncn1 + methyl radical ([CH3]) | 337 |
| C-C | methyl radical ([CH3]) + [CH2]c1cc(OC)ncn1 | 337 |